Geometry, computed (isolated molecules, Å, at the energy minimum)

23
C7H13NO2
H -1.024 -2.653 1.883
H 0.896 2.659 1.517
C -0.872 -1.710 1.365
C 0.941 -0.445 0.550
N 0.412 2.117 -0.435
H -1.661 -0.396 -1.718
C 0.731 1.073 -1.401
H -1.616 0.464 -0.183
C 1.106 1.862 0.809
O 0.640 0.666 1.383
H 1.809 1.032 -1.621
H -1.226 -0.897 2.004
C 0.292 -0.271 -0.824
H 0.660 3.031 -0.789
H 2.030 -0.521 0.446
H -2.660 -1.749 0.188
H -1.279 -2.554 -0.556
C -1.223 -0.402 -0.718
C -1.583 -1.682 0.027
H 2.198 1.777 0.665
H 0.680 -1.071 -1.460
O 0.543 -1.601 1.202
H 0.205 1.272 -2.334
SMILES: C1CO[C@@H]2OCNC[C@@H]2C1

26
C9H15NO
H -1.132 0.146 1.752
O -2.502 2.693 1.067
C 1.167 -0.645 -0.602
C -1.333 0.627 0.789
H 0.034 2.318 0.911
H 3.550 -2.642 -0.613
C -2.569 1.488 0.976
H 1.296 -2.040 1.188
C 1.022 0.818 -0.342
H 3.066 -0.416 -1.648
C 2.223 -1.109 -1.632
C 2.519 -2.314 -0.713
C -0.151 1.424 0.329
H 2.657 -0.922 0.967
C 1.897 -1.511 0.451
C -3.882 0.754 1.047
H -1.563 -0.170 0.082
H 0.339 2.472 -1.364
H 1.896 -1.297 -2.652
H 1.897 -3.169 -0.974
H -4.154 0.436 0.040
H -4.656 1.408 1.437
H 0.200 -1.081 -0.850
H -3.795 -0.143 1.658
N 0.008 1.545 -1.128
H 1.965 1.332 -0.177
SMILES: CC(=O)C[C@@H]1N[C@@H]1C1CCC1

23
C12H9BrO
H 1.697 -1.841 -1.464
H 0.028 -1.453 -3.225
O 1.588 -0.804 2.215
H 0.157 0.774 2.308
C -2.402 1.356 -0.541
H 2.982 -2.533 0.195
C -1.306 0.487 -0.768
C 0.863 -1.189 -1.252
C 0.748 -0.614 -0.003
C -1.154 -0.147 -2.025
C -0.541 0.933 1.505
H -3.114 1.514 -1.340
Br -1.832 2.670 3.318
H 3.789 -1.514 1.393
C -0.359 0.259 0.268
H 3.522 -0.921 -0.267
C 1.783 -0.951 1.024
C -1.611 1.770 1.672
C 3.107 -1.510 0.549
H -1.895 0.038 -2.792
H -3.396 2.657 0.836
C -0.089 -0.971 -2.266
C -2.564 1.993 0.659
SMILES: CC(=O)c1cccc2ccc(Br)cc12

22
C10H10N2
H 2.118 -1.191 3.669
H -3.183 2.555 -1.588
C 2.004 -0.572 1.634
H 1.057 1.957 -1.595
C -1.404 -0.225 -0.804
C 1.206 -1.080 0.647
C -0.110 0.256 -1.013
N 0.431 -2.106 1.148
N 1.707 -1.302 2.762
H -3.500 0.213 -0.847
C 1.086 -0.637 -0.775
H 1.009 -1.526 -1.404
C -2.327 1.915 -1.428
C -2.503 0.598 -1.011
H 1.993 -0.108 -1.069
C 0.758 -2.207 2.414
H -0.894 3.422 -1.960
C 0.057 1.574 -1.429
H -1.539 -1.244 -0.466
C -1.043 2.402 -1.636
H 0.349 -2.913 3.115
H 2.730 0.220 1.637
SMILES: c1ccc(Cc2c[nH]cn2)cc1

22
C8H12N2
H 2.938 1.667 -0.730
H -3.321 -1.712 0.052
H -2.528 0.007 -1.251
C 1.959 1.208 -0.732
H -3.222 0.184 1.462
H 1.188 2.467 -2.290
H -1.700 -2.134 0.556
C 2.738 -0.359 1.077
H -1.045 1.433 -2.298
H 3.260 -1.204 0.626
C 0.408 -0.410 0.144
C -0.585 0.030 -0.735
H 2.305 -0.702 2.015
C -2.363 -1.295 0.353
H 3.478 0.407 1.300
C -0.285 1.080 -1.612
N -1.842 -0.569 -0.790
N -2.555 -0.564 1.592
H 0.207 -1.220 0.833
C 0.974 1.656 -1.607
C 1.679 0.166 0.148
H -1.687 -0.135 1.888
SMILES: Cc1cccc(NCN)c1